Enthalpies of isomers (calculated, gas phase, 298.15 K):

C11H15NS (±0.02 eV)

| isomer | enthalpy above the lowest of these (eV) |
| --- | --- |
| S[C@@H]1CCN(Cc2ccccc2)C1 | 0.000 |
| C/N=C(/CSC)Cc1ccccc1 | 0.179 |

C10H18N2O2S (±0.011 eV)

| isomer | enthalpy above the lowest of these (eV) |
| --- | --- |
| CN[C@@H]1CC[C@H]2C[C@@H](/C=N\O)SC[C@@H]2O1 | 0.000 |
| CN[C@@H]1CC[C@@H]2C[C@H](/C=N/O)SC[C@H]2O1 | 0.002 |
| CN[C@@H]1CC[C@H]2C[C@@H](/C=N/O)SC[C@H]2O1 | 0.240 |
| CN[C@@H]1CC[C@@H]2C[C@@H](/C=N/O)SC[C@@H]2O1 | 0.262 |

C14H20N2O (±0.03 eV)

| isomer | enthalpy above the lowest of these (eV) |
| --- | --- |
| O=C(CC1CCCC1)c1nc2c([nH]1)CCCC2 | 0.000 |
| CN(c1ccccc1)[C@@H]1CCCC[C@H]1C(N)=O | 0.068 |
| O=C(NC1CCCCCCC1)c1ccccn1 | 0.187 |
| CC(=O)NC1CCN(Cc2ccccc2)CC1 | 0.197 |
| CN(C)[C@@H]1CCN(Cc2ccccc2)C(=O)C1 | 0.675 |
| C=C[C@@H](CCN)C(=O)NCCc1ccccc1 | 0.728 |
| Cc1ccc(CNC(=O)[C@@H](N)C2CCC2)cc1 | 0.780 |
| N[C@@H](Cc1ccccc1)C(=O)NCC1CCC1 | 0.796 |
| N[C@@]1(/C=N/c2ccccc2)CCC[C@H](CO)C1 | 0.884 |
| c1ccc2c(c1)CC[C@@H](CN1CCCOC1)N2 | 1.012 |
| CN(Cc1ccc(N)cc1)C(=O)CC1CCC1 | 1.050 |
| CN(C)c1cccc(CC(=O)[C@H]2C[C@@H](C)C2)n1 | 1.465 |

C14H22N6S (±0.013 eV)

| isomer | enthalpy above the lowest of these (eV) |
| --- | --- |
| CN[C@@H]1C[C@@H](S)C[C@@H]2[C@H](CCN2/C=N/c2cnccn2)N1 | 0.000 |
| CN[C@@H]1C[C@H](S)C[C@@H]2[C@@H](CCN2/C=N/c2cnccn2)N1 | 0.045 |
| CN[C@@H]1C[C@@H](S)C[C@H]2[C@@H](CCN2/C=N\c2cnccn2)N1 | 0.293 |
| CN[C@@H]1C[C@H](S)C[C@@H]2[C@@H](CCN2/C=N\c2cnccn2)N1 | 0.301 |

C5H10N2O (±0.008 eV)

| isomer | enthalpy above the lowest of these (eV) |
| --- | --- |
| CN(/C=C/C=O)CN | 0.000 |
| CN(/C=C\C=O)CN | 0.186 |

C8H10ClF6NOS (±0.012 eV)

| isomer | enthalpy above the lowest of these (eV) |
| --- | --- |
| C[C@@H](NC(F)(F)F)[C@H](Cl)[C@@H]1OCS[C@H]1C(F)(F)F | 0.000 |
| C[C@@H](NC(F)(F)F)[C@@H](Cl)[C@H]1OCS[C@@H]1C(F)(F)F | 0.006 |
| C[C@@H](NC(F)(F)F)[C@@H](Cl)[C@H]1OCS[C@H]1C(F)(F)F | 0.087 |
| C[C@@H](NC(F)(F)F)[C@@H](Cl)[C@@H]1OCS[C@@H]1C(F)(F)F | 0.186 |

C12H14N2OS (±0.011 eV)

| isomer | enthalpy above the lowest of these (eV) |
| --- | --- |
| O=C(Nc1ccccc1)N1CS[C@@H]2CC[C@@H]21 | 0.000 |
| O=C(Nc1ccccc1)N1CS[C@@H]2CC[C@H]21 | 0.878 |

C12H7N3O2S (±0.03 eV)

| isomer | enthalpy above the lowest of these (eV) |
| --- | --- |
| O=C(Oc1nnns1)c1ccc2ccccc2c1 | 0.000 |
| O=C(c1ccc2ccnnc2c1)c1ncsc1O | 0.033 |
| O=C(Oc1csc2cnnnc12)c1ccccc1 | 0.863 |